**Bonds broken and formed (computed, gas phase, 298.15 K, bond dissociation enthalpies in kcal/mol, ±0.4 kcal/mol)**

C=C(C)[N+](=O)[O-] + F (hydrogen fluoride) → C=C(C)F + O=[NH+][O-]
Broken: C-N in C=C(C)[N+](=O)[O-] 70.0, F-H in F (hydrogen fluoride) 136.3
Formed: C-F in C=C(C)F 124.8, N-H in O=[NH+][O-] 70.4
ΔH = 206.3 - 195.2 = 11.1 kcal/mol